Computed conformers (gas phase, atoms numbered as in the SMILES, hydrogens last, machine-learned potential, ±0.004 eV)

O=C(C[SiH3])SCB(O)O:

| conformer | shape | ΔE (eV) |
| --- | --- | --- |
| 1 | O1-C2-C3-Si4 78°; O1-C2-S5-C6 1°; C2-S5-C6-B7 -74°; S5-C6-B7-O8 73°; C6-B7-O8-H17 -2°; hydrogen bond O8-H···O1 1.90 Å | 0.000 |
| 2 | O1-C2-C3-Si4 79°; O1-C2-S5-C6 0°; C2-S5-C6-B7 -76°; S5-C6-B7-O8 74°; C6-B7-O8-H17 -2°; hydrogen bond O8-H···O1 1.93 Å | 0.137 |
| 3 | O1-C2-C3-Si4 78°; O1-C2-S5-C6 -4°; C2-S5-C6-B7 -120°; S5-C6-B7-O8 71°; C6-B7-O8-H17 -179° | 0.248 |

C=C(C)/C=C/[C@@H](C=O)[C@@H]1CO1:

| conformer | shape | ΔE (eV) |
| --- | --- | --- |
| 1 | C1-C2-C4-C5 -179°; C4-C5-C6-C7 109°; C5-C6-C7-O8 128°; C5-C6-C9-C10 35° | 0.000 |
| 2 | C1-C2-C4-C5 -180°; C4-C5-C6-C7 110°; C5-C6-C7-O8 -126°; C5-C6-C9-C10 25° | 0.002 |
| 3 | C1-C2-C4-C5 -179°; C4-C5-C6-C7 112°; C5-C6-C7-O8 117°; C5-C6-C9-C10 148° | 0.006 |
| 4 | C1-C2-C4-C5 179°; C4-C5-C6-C7 130°; C5-C6-C7-O8 32°; C5-C6-C9-C10 -82° | 0.008 |
| 5 | C1-C2-C4-C5 -180°; C4-C5-C6-C7 122°; C5-C6-C7-O8 -4°; C5-C6-C9-C10 26° | 0.032 |

C=C(C)/C=C\[C@@H](C=O)[C@@H]1CO1:

| conformer | shape | ΔE (eV) |
| --- | --- | --- |
| 1 | C1-C2-C4-C5 51°; C4-C5-C6-C7 123°; C5-C6-C7-O8 120°; C5-C6-C9-C10 147° | 0.000 |
| 2 | C1-C2-C4-C5 -179°; C4-C5-C6-C7 94°; C5-C6-C7-O8 -119°; C5-C6-C9-C10 27° | 0.015 |
| 3 | C1-C2-C4-C5 -55°; C4-C5-C6-C7 111°; C5-C6-C7-O8 118°; C5-C6-C9-C10 146° | 0.017 |
| 4 | C1-C2-C4-C5 -50°; C4-C5-C6-C7 104°; C5-C6-C7-O8 132°; C5-C6-C9-C10 34° | 0.023 |
| 5 | C1-C2-C4-C5 -178°; C4-C5-C6-C7 100°; C5-C6-C7-O8 116°; C5-C6-C9-C10 151° | 0.039 |

C=C(C)/C=C\[C@@H](C=O)[C@H]1CO1:

| conformer | shape | ΔE (eV) |
| --- | --- | --- |
| 1 | C1-C2-C4-C5 50°; C4-C5-C6-C7 127°; C5-C6-C7-O8 122°; C5-C6-C9-C10 -15° | 0.000 |
| 2 | C1-C2-C4-C5 -43°; C4-C5-C6-C7 102°; C5-C6-C7-O8 -114°; C5-C6-C9-C10 -144° | 0.005 |
| 3 | C1-C2-C4-C5 -180°; C4-C5-C6-C7 94°; C5-C6-C7-O8 -133°; C5-C6-C9-C10 -149° | 0.022 |
| 4 | C1-C2-C4-C5 57°; C4-C5-C6-C7 126°; C5-C6-C7-O8 -5°; C5-C6-C9-C10 108° | 0.029 |
| 5 | C1-C2-C4-C5 -59°; C4-C5-C6-C7 137°; C5-C6-C7-O8 -2°; C5-C6-C9-C10 97° | 0.032 |